Conformers (calculated, gas phase, atoms numbered as in the SMILES, hydrogens last, machine-learned potential, ±0.1 kcal/mol):

**CC(=O)C[C@@H]1C=C[C@@H](Cl)C=C1**

conformer: shape, energy above the lowest (kcal/mol)
- 1: C1-C2-C4-C5 -169°; C2-C4-C5-C6 -169°, 0.00
- 2: C1-C2-C4-C5 86°; C2-C4-C5-C6 -169°, 1.76
- 3: C1-C2-C4-C5 69°; C2-C4-C5-C6 49°, 2.04

**CN[C@H]1C[C@H]2CCCN[C@]2(NN)C1**

- 1: C1-N2-C3-C4 70°; N9-C10-N11-N12 -64°; C10-N11-N12-H30 148°; C4 on C5 equatorial; N11 on C10 axial; C13 on C10 equatorial, 0.00
- 2: C1-N2-C3-C4 173°; N9-C10-N11-N12 -51°; C10-N11-N12-H30 90°; C4 on C5 equatorial; N11 on C10 axial; C13 on C10 equatorial, 1.57
- 3: C1-N2-C3-C4 164°; N9-C10-N11-N12 -52°; C10-N11-N12-H30 -93°; C4 on C5 equatorial; N11 on C10 axial; C13 on C10 equatorial; hydrogen bond N12-H···N9 2.29 Å, 2.91
- 4: C1-N2-C3-C4 -73°; N9-C10-N11-N12 -49°; C10-N11-N12-H30 -93°; C4 on C5 equatorial; N11 on C10 axial; C13 on C10 equatorial; hydrogen bond N12-H···N9 2.25 Å, 3.28

**CN[C@H]1C[C@H]2CCCN[C@@]2(NN)C1**

- 1: C1-N2-C3-C4 73°; N9-C10-N11-N12 47°; C10-N11-N12-H30 -25°; C4 on C5 axial; N11 on C10 axial; C13 on C10 equatorial; hydrogen bond N9-H···N2 2.27 Å; hydrogen bond N12-H···N9 2.23 Å, 0.00
- 2: C1-N2-C3-C4 66°; N9-C10-N11-N12 63°; C10-N11-N12-H30 87°; C4 on C5 axial; N11 on C10 axial; C13 on C10 equatorial, 1.42
- 3: C1-N2-C3-C4 173°; N9-C10-N11-N12 51°; C10-N11-N12-H30 94°; C4 on C5 equatorial; N11 on C10 equatorial; C13 on C10 axial, 2.56
- 4: C1-N2-C3-C4 73°; N9-C10-N11-N12 175°; C10-N11-N12-H30 -32°; C4 on C5 axial; N11 on C10 axial; C13 on C10 equatorial; hydrogen bond N9-H···N2 2.30 Å, 2.69
- 5: C1-N2-C3-C4 -69°; N9-C10-N11-N12 52°; C10-N11-N12-H30 94°; C4 on C5 equatorial; N11 on C10 equatorial; C13 on C10 axial, 5.17

**CN[C@H]1C[C@@H]2CCCN[C@]2(NN)C1**

- 1: C1-N2-C3-C4 70°; N9-C10-N11-N12 -51°; C10-N11-N12-H30 28°; hydrogen bond N12-H···N9 2.30 Å, 0.00
- 2: C1-N2-C3-C4 175°; N9-C10-N11-N12 56°; C10-N11-N12-H30 -100°; C4 on C5 equatorial; N11 on C10 equatorial; C13 on C10 axial, 0.24
- 3: C1-N2-C3-C4 165°; N9-C10-N11-N12 -54°; C10-N11-N12-H30 -94°; C4 on C5 equatorial; N11 on C10 equatorial; C13 on C10 axial, 1.05
- 4: C1-N2-C3-C4 71°; N9-C10-N11-N12 -66°; C10-N11-N12-H30 -87°, 2.30
- 5: C1-N2-C3-C4 71°; N9-C10-N11-N12 -68°; C10-N11-N12-H30 77°, 3.05

**CO[C@H](Cc1ccccc1)N=O**

- 1: C1-O2-C3-C4 -162°; O2-C3-C4-C5 70°; C3-C4-C5-C6 -82°; O2-C3-N11-O12 2°, 0.00
- 2: C1-O2-C3-C4 -170°; O2-C3-C4-C5 68°; C3-C4-C5-C6 -83°; O2-C3-N11-O12 -163°, 0.21
- 3: C1-O2-C3-C4 -176°; O2-C3-C4-C5 173°; C3-C4-C5-C6 -84°; O2-C3-N11-O12 -145°, 0.83
- 4: C1-O2-C3-C4 -173°; O2-C3-C4-C5 -63°; C3-C4-C5-C6 -102°; O2-C3-N11-O12 -170°, 1.49
- 5: C1-O2-C3-C4 42°; O2-C3-C4-C5 61°; C3-C4-C5-C6 1°; O2-C3-N11-O12 5°, 2.96

**ONc1ccc2[nH]c(C#C[C@H]3C[C@@]4(F)[C@H](Cl)CN[C@@H]4S3)nc2c1**

- 1: H24-O1-N2-C3 -120°; O1-N2-C3-C4 -160°, 0.00
- 2: H24-O1-N2-C3 -125°; O1-N2-C3-C4 38°, 0.17
- 3: H24-O1-N2-C3 120°; O1-N2-C3-C4 161°, 0.22
- 4: H24-O1-N2-C3 -126°; O1-N2-C3-C4 37°, 0.24
- 5: H24-O1-N2-C3 126°; O1-N2-C3-C4 -39°, 0.28